Bonds broken and formed (computed, gas phase, 298.15 K, bond dissociation enthalpies in kcal/mol, ±0.5 kcal/mol)

C=CC1CCN(C#N)C(=O)C1 + N -> C=CC1CCN(N)C(=O)C1 + C#N: ΔH 20.8 kcal/mol
  broken: N-C in C=CC1CCN(C#N)C(=O)C1 115.3, N-H in N 107.2
  formed: N-N in C=CC1CCN(N)C(=O)C1 75.4, C-H in C#N 126.3